Bonds broken and formed, computed (gas phase, 298.15 K, bond dissociation enthalpies in kcal/mol, from a machine-learned potential, ±0.6 kcal/mol)

COC(=O)C(=O)CC(=O)c1ccco1 + hydrogen fluoride (F) → COC(=O)C(=O)CF + 2-formylfuran (O=Cc1ccco1): ΔH 22.1 kcal/mol
  broken: C-C in COC(=O)C(=O)CC(=O)c1ccco1 77.9, F-H in hydrogen fluoride (F) 136.3
  formed: C-F in COC(=O)C(=O)CF 100.8, C-H in 2-formylfuran (O=Cc1ccco1) 91.3